Computed positions (Å) and forces (eV/Å, ±0.009), a distorted molecule. Atoms in the order of the SMILES, hydrogens last

**CS[C@H]1O[C@@H]1C#N**

Energy above the relaxed shape: 1.154 eV

C1: at (-0.279, -1.920, -1.365); force (0.067, 0.065, -0.001)
S2: at (-0.971, -1.180, 0.127); force (-0.118, 0.182, 0.281)
C3: at (0.176, 0.150, 0.294); force (1.695, -3.033, -0.986)
O4: at (-0.014, 1.320, -0.505); force (1.281, 0.189, -2.331)
C5: at (-0.080, 1.388, 0.837); force (-8.824, 1.784, 2.711)
C6: at (0.623, 2.220, 1.669); force (2.711, 1.300, 1.063)
N7: at (1.342, 2.864, 2.305); force (-0.221, 0.185, 0.229)
H8: at (-0.315, -1.214, -2.190); force (0.003, -0.006, 0.007)
H9: at (0.741, -2.254, -1.192); force (0.008, -0.001, -0.005)
H10: at (-0.899, -2.781, -1.601); force (-0.012, 0.017, 0.035)
H11: at (1.218, -0.124, 0.418); force (0.088, -0.381, -0.551)
H12: at (-1.334, 1.508, 1.149); force (3.324, -0.300, -0.453)